## Computed bond strengths (gas phase, 298.15 K, ±0.02 eV)

### FCc1cccc(-c2ccco2)c1

bond: radicals formed, bond dissociation enthalpy (eV)
C-F: fluorine atom ([F]) + [CH2]c1cccc(-c2ccco2)c1, 4.301
C-C: [CH2]F + [c]1cccc(-c2ccco2)c1, 4.488
C-C: FCc1c[c]ccc1 + [c]1ccco1, 5.545
C-H: F[CH]c1cccc(-c2ccco2)c1 + hydrogen atom ([H]), 3.792
C-H: FCc1[c]ccc(-c2ccco2)c1 + hydrogen atom ([H]), 4.901
C-H: FCc1c[c]cc(-c2ccco2)c1 + hydrogen atom ([H]), 4.895
C-H: FCc1cc[c]c(-c2ccco2)c1 + hydrogen atom ([H]), 4.909
C-H: FCc1cccc(-c2[c]cco2)c1 + hydrogen atom ([H]), 5.193
C-H: FCc1cccc(-c2c[c]co2)c1 + hydrogen atom ([H]), 5.202
C-H: FCc1cccc(-c2cc[c]o2)c1 + hydrogen atom ([H]), 5.199
C-H: FCc1[c]c(-c2ccco2)ccc1 + hydrogen atom ([H]), 4.899

### COC(=O)C(NC(=O)c1ccccc1)C(C)C

C-O: methyl radical ([CH3]) + CC(C)C(NC(=O)c1ccccc1)C([O])=O, 3.864
C-O: methoxy radical (C[O]) + CC(C)C([C]=O)NC(=O)c1ccccc1, 4.410
C-C: CO[C]=O + CC(C)[CH]NC(=O)c1ccccc1, 3.818
C-N: COC(=O)[CH]C(C)C + [NH]C(=O)c1ccccc1, 3.909
C-N: COC(=O)C([NH])C(C)C + O=[C]c1ccccc1, 4.247
C-C: COC(=O)C(N[C]=O)C(C)C + phenyl radical ([c]1ccccc1), 4.424
C-C: COC(=O)[CH]NC(=O)c1ccccc1 + isopropyl radical (C[CH]C), 3.171
C-C: C[CH]C(NC(=O)c1ccccc1)C(=O)OC + methyl radical ([CH3]), 3.896
C-H: [CH2]OC(=O)C(NC(=O)c1ccccc1)C(C)C + hydrogen atom ([H]), 4.330
C-H: COC(=O)[C](NC(=O)c1ccccc1)C(C)C + hydrogen atom ([H]), 3.841
N-H: COC(=O)C([N]C(=O)c1ccccc1)C(C)C + hydrogen atom ([H]), 4.683
C-H: COC(=O)C(NC(=O)c1[c]cccc1)C(C)C + hydrogen atom ([H]), 4.821
C-H: COC(=O)C(NC(=O)c1c[c]ccc1)C(C)C + hydrogen atom ([H]), 4.894
C-H: COC(=O)C(NC(=O)c1cc[c]cc1)C(C)C + hydrogen atom ([H]), 4.893
C-H: COC(=O)C(NC(=O)c1ccccc1)[C](C)C + hydrogen atom ([H]), 4.218
C-H: [CH2]C(C)C(NC(=O)c1ccccc1)C(=O)OC + hydrogen atom ([H]), 4.434

### O=[N+]([O-])OC[SiH3]

C-O: [O][N+](=O)[O-] + [CH2][SiH3], 3.330
C-Si: [CH2]O[N+](=O)[O-] + [SiH3], 3.597
C-H: O=[N+]([O-])O[CH][SiH3] + hydrogen atom ([H]), 4.069
Si-H: O=[N+]([O-])OC[SiH2] + hydrogen atom ([H]), 4.020
N-O: O=[N+][O-] + [O]C[SiH3], 1.513